# Binding of pairs of molecules (calculated, isolated molecules, best geometry found, against the relaxed molecules far apart, ±0.004 eV)

pair: interaction energy (eV); closest contact
- NC(=O)CCF with CC(=O)O: -0.677; O···H 1.67 Å
- O=CCCO with c1cnc[nH]1: -0.338; O···H 1.94 Å
- CNC with CNC(C)=O: -0.332; N···H 2.02 Å
- C1CCOC1 with BrBr: -0.302; O···Br 2.59 Å
- FC(F)(F)CBr with Clc1ccccc1: -0.203; H···C 2.73 Å
- CC with Cc1ccccc1: -0.112; H···H 2.65 Å
- N[C@@H]1CS1 with Oc1ccccc1: -0.395; S···H 2.31 Å
- NC(N)CCl with N#Cc1ccccc1: -0.192; H···N 2.46 Å
- C=C(C)CS with CC(N)=O: -0.263; H···O 2.10 Å
- ClCCSCBr with CC#N: -0.206; H···N 2.44 Å
- c1cnc[nH]1 with CBr: -0.200; N···H 2.66 Å
- CO with OO: -0.321; O···H 1.88 Å

20
NC(=O)CCF and CC(=O)O, interaction energy -0.677 eV
N -0.9091 -0.0579 -1.2726
C -1.0636 -0.7119 -0.1191
O -0.4317 -0.4309 0.9012
C -2.0848 -1.8267 -0.0828
C -1.4784 -3.0922 0.4719
F -0.5433 -3.5795 -0.4316
H -0.2267 0.6968 -1.3179
H -1.4010 -0.3529 -2.0929
H -2.8870 -1.5052 0.5833
H -2.5118 -2.0181 -1.0664
H -2.2343 -3.8625 0.6113
H -0.9653 -2.8913 1.4095
C 2.7461 3.1608 0.2502
C 1.6765 2.1279 0.0626
O 1.0696 1.9754 -0.9819
O 1.4697 1.4097 1.1504
H 2.8738 3.7281 -0.6641
H 2.4711 3.8210 1.0699
H 3.6780 2.6701 0.5232
H 0.7522 0.7391 0.9960

20
O=CCCO and c1cnc[nH]1, interaction energy -0.338 eV
O -1.9159 -2.2295 1.5550
C -1.9551 -1.0205 1.6238
C -0.7333 -0.1501 1.6294
C 0.5526 -0.9544 1.6781
O 0.6881 -1.8128 0.5516
H -2.9268 -0.5030 1.6765
H -0.8008 0.5299 2.4831
H -0.7683 0.4806 0.7356
H 0.5939 -1.5393 2.5985
H 1.4108 -0.2864 1.6633
H -0.0202 -2.4612 0.6272
C -0.2099 0.7227 -2.1946
C 0.1121 2.0157 -2.5076
N 1.3365 2.3491 -1.9774
C 1.7411 1.2649 -1.3550
N 0.8482 0.2490 -1.4599
H -1.0608 0.1112 -2.4326
H -0.4587 2.7189 -3.0874
H 2.6705 1.1598 -0.8223
H 0.8961 -0.6446 -0.9853

22
CNC and CNC(C)=O, interaction energy -0.332 eV
C -1.1425 0.1779 1.9383
N -1.2798 0.9116 0.6863
C -2.4646 0.4928 -0.0525
H -0.3021 0.5713 2.5062
H -0.9371 -0.8690 1.7150
H -2.0422 0.2225 2.5623
H -1.3467 1.9005 0.8855
H -2.5766 1.1030 -0.9460
H -3.3847 0.5588 0.5390
H -2.3409 -0.5447 -0.3636
C 0.3840 -1.1767 -2.1049
N 0.8683 -0.3799 -1.0019
C 2.1699 -0.4023 -0.6319
C 2.5084 0.4670 0.5571
O 3.0225 -1.0702 -1.1971
H -0.2078 -2.0254 -1.7584
H -0.2282 -0.5710 -2.7712
H 1.2438 -1.5546 -2.6501
H 0.2144 0.1797 -0.4638
H 3.3441 1.1097 0.2924
H 2.8301 -0.1760 1.3743
H 1.6677 1.0750 0.8851